Reaction energies, calculated (isolated molecules, 298.15 K, machine-learned potential, ±0.03 eV)

reaction                                                                                              ΔH (eV)  Gibbs energy of reaction (eV)
c1ccc(Cc2cncs2)cc1 + chlorine, ClCl → Clc1ccccc1Cc1cncs1 + hydrogen chloride, Cl                      -1.283   -1.246
c1ccc(Cc2cncs2)cc1 + chlorine, ClCl → ClC(c1ccccc1)c1cncs1 + hydrogen chloride, Cl                    -1.172   -1.142
CN(C)CNS(=O)(=O)Cn1nnnc1CO + chlorine, ClCl → CN(C)CNS(=O)(=O)C(Cl)n1nnnc1CO + hydrogen chloride, Cl  -0.957   -0.928
CN(C)CNS(=O)(=O)Cn1nnnc1CO → CN(C)CNS(=O)(=O)Cn1nnnc1C=O + hydrogen, [H][H]                           0.976    0.577
NCNC(=O)OCO + water, O → NCNC(=O)O + OCO                                                              0.158    0.107
NCNC(=O)OCO + chlorine, ClCl → NC(Cl)NC(=O)OCO + hydrogen chloride, Cl                                -1.324   -1.287